Computed deprotonation enthalpies (gas phase, 298.15 K, machine-learned potential, ±1.9 kJ/mol)

**[N-]=[N+]=NCC(=O)CS**

ion formed: atom; deprotonation enthalpy (kJ/mol)
[N-]=[N+]=NCC(=O)C[S-]: S; 1405.2
[N-]=[N+]=N[CH-]C(=O)CS: C; 1435.3
[N-]=[N+]=NCC(=O)[CH-]S: C; 1446.5

**CC(O)C(O)C1CCC1**

CC(O)C([O-])C1CCC1: O; 1502.4
CC([O-])C(O)C1CCC1: O; 1507.5

**CSC=CCN**

CSC=CC[NH-]: N; 1635.7

**O=C(O)CC(O)Cl**

O=C([O-])CC(O)Cl: O; 1367.3

**NCCC(O)CBr**

NCCC([O-])CBr: O; 1520.1

**O=C1CC(O)CN1CO**

O=C1CC(O)CN1C[O-]: O; 1469.6
O=C1[CH-]C(O)CN1CO: C; 1496.9
O=C1CC([O-])CN1CO: O; 1507.1